## Conformers (calculated, gas phase, atoms numbered as in the SMILES, hydrogens last, machine-learned potential, ±0.4 kJ/mol)

### NS(=O)(=O)/C(=C\n1cccc1OC(F)(F)F)c1nnno1

{"conformer": "1", "shape": "H22-N1-S2-O3 -171°; N1-S2-C5-C6 -146°; C5-C6-N7-C8 -27°; C10-C11-O12-C13 -73°; C11-O12-C13-F14 -57°; hydrogen bond N1-H···N18 2.15 Å", "energy_above_the_lowest_kj_per_mol": 0.00}
{"conformer": "2", "shape": "H22-N1-S2-O3 159°; N1-S2-C5-C6 -140°; C5-C6-N7-C8 -28°; C10-C11-O12-C13 85°; C11-O12-C13-F14 177°", "energy_above_the_lowest_kj_per_mol": 5.33}
{"conformer": "3", "shape": "H22-N1-S2-O3 112°; N1-S2-C5-C6 139°; C5-C6-N7-C8 27°; C10-C11-O12-C13 73°; C11-O12-C13-F14 -65°", "energy_above_the_lowest_kj_per_mol": 6.92}
{"conformer": "4", "shape": "H22-N1-S2-O3 -160°; N1-S2-C5-C6 140°; C5-C6-N7-C8 27°; C10-C11-O12-C13 -11°; C11-O12-C13-F14 62°", "energy_above_the_lowest_kj_per_mol": 10.94}
{"conformer": "5", "shape": "H22-N1-S2-O3 -133°; N1-S2-C5-C6 -38°; C5-C6-N7-C8 -31°; C10-C11-O12-C13 -2°; C11-O12-C13-F14 -60°", "energy_above_the_lowest_kj_per_mol": 17.08}

### NNc1[nH]ccc1/N=C/[C@H]1CCOc2sccc21

{"conformer": "1", "shape": "H19-N1-N2-C3 155°; N1-N2-C3-N4 -44°; C6-C7-N8-C9 -6°; N8-C9-C10-C11 120°", "energy_above_the_lowest_kj_per_mol": 0.00}
{"conformer": "2", "shape": "H19-N1-N2-C3 -157°; N1-N2-C3-N4 45°; C6-C7-N8-C9 7°; N8-C9-C10-C11 6°", "energy_above_the_lowest_kj_per_mol": 0.10}
{"conformer": "3", "shape": "H19-N1-N2-C3 -155°; N1-N2-C3-N4 44°; C6-C7-N8-C9 6°; N8-C9-C10-C11 122°", "energy_above_the_lowest_kj_per_mol": 2.64}
{"conformer": "4", "shape": "H19-N1-N2-C3 -156°; N1-N2-C3-N4 44°; C6-C7-N8-C9 5°; N8-C9-C10-C11 2°", "energy_above_the_lowest_kj_per_mol": 5.55}
{"conformer": "5", "shape": "H19-N1-N2-C3 -85°; N1-N2-C3-N4 -38°; C6-C7-N8-C9 -147°; N8-C9-C10-C11 2°", "energy_above_the_lowest_kj_per_mol": 10.79}

### NNc1[nH]ccc1/N=C\[C@H]1CCOc2sccc21

{"conformer": "1", "shape": "H19-N1-N2-C3 -87°; N1-N2-C3-N4 -46°; C6-C7-N8-C9 13°; N8-C9-C10-C11 148°", "energy_above_the_lowest_kj_per_mol": 0.00}
{"conformer": "2", "shape": "H19-N1-N2-C3 -89°; N1-N2-C3-N4 -43°; C6-C7-N8-C9 1°; N8-C9-C10-C11 146°", "energy_above_the_lowest_kj_per_mol": 4.08}
{"conformer": "3", "shape": "H19-N1-N2-C3 -87°; N1-N2-C3-N4 -42°; C6-C7-N8-C9 -21°; N8-C9-C10-C11 140°", "energy_above_the_lowest_kj_per_mol": 5.29}
{"conformer": "4", "shape": "H19-N1-N2-C3 83°; N1-N2-C3-N4 42°; C6-C7-N8-C9 106°; N8-C9-C10-C11 111°", "energy_above_the_lowest_kj_per_mol": 14.20}

### Cc1ncc(C(F)F)o1

{"conformer": "1", "shape": "C4-C5-C6-F7 113°", "energy_above_the_lowest_kj_per_mol": 0.00}
{"conformer": "2", "shape": "C4-C5-C6-F7 59°", "energy_above_the_lowest_kj_per_mol": 4.33}

### FC(F)CSSCCCl

{"conformer": "1", "shape": "F1-C2-C4-S5 175°; C2-C4-S5-S6 -72°; C4-S5-S6-C7 -86°; S5-S6-C7-C8 -70°; S6-C7-C8-Cl9 179°", "energy_above_the_lowest_kj_per_mol": 0.00}
{"conformer": "2", "shape": "F1-C2-C4-S5 -171°; C2-C4-S5-S6 -88°; C4-S5-S6-C7 94°; S5-S6-C7-C8 68°; S6-C7-C8-Cl9 -180°", "energy_above_the_lowest_kj_per_mol": 0.28}
{"conformer": "3", "shape": "F1-C2-C4-S5 61°; C2-C4-S5-S6 70°; C4-S5-S6-C7 -112°; S5-S6-C7-C8 69°; S6-C7-C8-Cl9 65°", "energy_above_the_lowest_kj_per_mol": 3.37}
{"conformer": "4", "shape": "F1-C2-C4-S5 174°; C2-C4-S5-S6 -73°; C4-S5-S6-C7 -85°; S5-S6-C7-C8 -67°; S6-C7-C8-Cl9 -66°", "energy_above_the_lowest_kj_per_mol": 4.41}
{"conformer": "5", "shape": "F1-C2-C4-S5 60°; C2-C4-S5-S6 60°; C4-S5-S6-C7 -95°; S5-S6-C7-C8 -66°; S6-C7-C8-Cl9 -66°", "energy_above_the_lowest_kj_per_mol": 4.96}

### C=CCc1cc(S(C)(=O)=O)nnn1

{"conformer": "1", "shape": "C1-C2-C3-C4 116°; C2-C3-C4-C5 -46°; C5-C6-S7-C8 -149°", "energy_above_the_lowest_kj_per_mol": 0.00}
{"conformer": "2", "shape": "C1-C2-C3-C4 117°; C2-C3-C4-C5 -97°; C5-C6-S7-C8 141°", "energy_above_the_lowest_kj_per_mol": 0.14}
{"conformer": "3", "shape": "C1-C2-C3-C4 -117°; C2-C3-C4-C5 80°; C5-C6-S7-C8 -143°", "energy_above_the_lowest_kj_per_mol": 0.18}
{"conformer": "4", "shape": "C1-C2-C3-C4 -114°; C2-C3-C4-C5 -77°; C5-C6-S7-C8 140°", "energy_above_the_lowest_kj_per_mol": 2.68}
{"conformer": "5", "shape": "C1-C2-C3-C4 -115°; C2-C3-C4-C5 -84°; C5-C6-S7-C8 146°", "energy_above_the_lowest_kj_per_mol": 2.72}